**Reaction enthalpies from bond strengths, computed (gas phase, 298.15 K, bond dissociation enthalpies in kJ/mol, from a machine-learned potential, ±2 kJ/mol)**

C#Cc1cc(OC)no1 + Cl -> CCl + C#Cc1cc(O)no1
Broken: C-O in C#Cc1cc(OC)no1 299, Cl-H in Cl 431
Formed: C-Cl in CCl 350, O-H in C#Cc1cc(O)no1 391
ΔH = 730 - 741 = -11 kJ/mol